## Isomers, computed (gas phase, 298.15 K)

### C13H18BN3O4S (±0.9 kcal/mol)

isomer: ΔH relative to the lowest isomer listed (kcal/mol)
CCc1c(C(N)=O)cc([C@@H](C)[C@H](SC)B(O)O)c2onnc12: 0.0
Cc1cc(B(O)O)cc([C@@](C)(CNO)Sc2nnc(C)o2)c1: 34.9

### C15H15N (±0.3 kcal/mol)

N#Cc1ccc([C@@H]2C[C@H]2/C=C\C2CC2)cc1: 0.0
N#Cc1ccc([C@@H]2C[C@H]2/C=C/C2CC2)cc1: 0.2
N#Cc1ccc([C@@H]2C[C@@H]2/C=C/C2CC2)cc1: 0.3
N#Cc1ccc([C@@H]2C[C@@H]2/C=C\C2CC2)cc1: 1.3